Bonds broken and formed (calculated, isolated molecules, 298.15 K, bond dissociation enthalpies in kJ/mol, ±2 kJ/mol)

FC(F)(F)c1coc(Cl)n1 + ammonia, N → NCl + FC(F)(F)c1cocn1
Broken: Cl-C in FC(F)(F)c1coc(Cl)n1 418, N-H in ammonia, N 449
Formed: Cl-N in NCl 256, C-H in FC(F)(F)c1cocn1 503
ΔH = 867 - 759 = 108 kJ/mol

FC(F)(F)c1nc(C2CC2)co1 + hydrogen chloride, Cl → FC(F)(F)c1nc(C2CC2)c(Cl)o1 + hydrogen, [H][H]
Broken: C-H in FC(F)(F)c1nc(C2CC2)co1 509, Cl-H in hydrogen chloride, Cl 431
Formed: C-Cl in FC(F)(F)c1nc(C2CC2)c(Cl)o1 435, H-H in hydrogen, [H][H] 435
ΔH = 940 - 870 = 70 kJ/mol